# Acidities, calculated (isolated molecules, 298.15 K, from a machine-learned potential, ±0.5 kcal/mol)

## CS(=O)C(O)C(=O)CO

ion formed: atom | deprotonation enthalpy (kcal/mol)
CS(=O)[C-](O)C(=O)CO: C | 341.1
CS(=O)C(O)C(=O)[CH-]O: C | 341.7
[CH2-]S(=O)C(O)C(=O)CO: C | 354.0

## N#CCC(O)C(=O)CO

N#CCC(O)C(=O)[CH-]O: C | 339.9
N#CC[C-](O)C(=O)CO: C | 342.2
N#CCC([O-])C(=O)CO: O | 345.4
N#C[CH-]C(O)C(=O)CO: C | 351.4